## Bond lengths and angles, calculated (isolated molecules, atoms numbered as in the SMILES, hydrogens last)

### C[Si](C)(C)c1cc(/C=C/c2nsc(CN)n2)ccn1

bond	length (Å)
C1-Si2	1.863
Si2-C3	1.864
Si2-C4	1.869
Si2-C5	1.886
C5:C6	1.395
C6:C7	1.397
C7-C8	1.463
C8=C9	1.341
C9-C10	1.456
C10:N11	1.321
N11:S12	1.645
S12:C13	1.714
C13-C14	1.505
C14-N15	1.452
C13:N16	1.305
C7:C17	1.395
C17:C18	1.388
C18:N19	1.336
N19:C5	1.351
N16:C10	1.373

angle	value (degrees)
C1-Si2-C3	110.4
C1-Si2-C4	110.8
C1-Si2-C5	107.9
C3-Si2-C4	110.6
C3-Si2-C5	108.1
C4-Si2-C5	108.9
Si2-C5-C6	124.2
Si2-C5-N19	114.3
C6-C5-N19	121.4
C5-C6-C7	120.8
C6-C7-C8	119.3
C6-C7-C17	116.9
C8-C7-C17	123.9
C7-C8-C9	125.7

### C[Si](C)(C)c1cc(/C=C\c2nsc(CN)n2)ccn1

bond	length (Å)
C1-Si2	1.864
Si2-C3	1.864
Si2-C4	1.872
Si2-C5	1.884
C5:C6	1.393
C6:C7	1.396
C7-C8	1.472
C8=C9	1.342
C9-C10	1.462
C10:N11	1.322
N11:S12	1.644
S12:C13	1.714
C13-C14	1.505
C14-N15	1.454
C13:N16	1.306
C7:C17	1.391
C17:C18	1.391
C18:N19	1.332
N19:C5	1.354
N16:C10	1.370

angle	value (degrees)
C1-Si2-C3	110.0
C1-Si2-C4	110.1
C1-Si2-C5	108.0
C3-Si2-C4	111.3
C3-Si2-C5	108.8
C4-Si2-C5	108.5
Si2-C5-C6	123.9
Si2-C5-N19	114.5
C6-C5-N19	121.7
C5-C6-C7	120.5
C6-C7-C8	122.3
C6-C7-C17	117.2
C8-C7-C17	120.5
C7-C8-C9	128.2